Computed isomers (isolated molecules, 298.15 K):

C12H13NOS (±1 kJ/mol)

isomer: ΔH relative to the lowest isomer listed (kJ/mol)
C=C[C@H](S/C=C\[C@H]1CO1)c1ccncc1: 0
C=C[C@H](S/C=C\[C@@H]1CO1)c1ccncc1: 2
C=C[C@H](S/C=C/[C@@H]1CO1)c1ccncc1: 2
C=C[C@H](S/C=C/[C@H]1CO1)c1ccncc1: 3

C5H2BrN3 (±1.7 kJ/mol)

N#Cc1ccnc(Br)n1: 0
N#Cc1ncc(Br)cn1: 6
N#Cc1ccc(Br)nn1: 91

C6H10ClNO2 (±0.8 kJ/mol)

NC(=O)[C@H]1CCC[C@H](Cl)O1: 0
NC(=O)[C@H]1CCC[C@@H](Cl)O1: 9

C5H8BrF3OS (±2 kJ/mol)

CSCC[C@H](Br)OC(F)(F)F: 0
C[S@](=O)CC[C@H](Br)C(F)(F)F: 51

C11H17F3OS (±3 kJ/mol)

CC[C@H]1[C@H]2SCC[C@H]2CC[C@@H]1OC(F)(F)F: 0
OCC[C@H]1C[C@H]2[C@@H](C(F)(F)F)CCS[C@H]2C1: 30
CO[C@H]1CC[C@]2(CC(F)(F)F)SCC[C@@H]2C1: 56

C18H23N3O2Si (±4 kJ/mol)

C=C[C@H](OC)Oc1cnc([Si](C)(C)C)c(/C=N/c2ccccn2)c1: 0
C#Cc1c(N(N[C@H](/C=N/O)CO)[Si](C)(C)C)ccc2ccccc12: 156

C7H13NS (±0.8 kJ/mol)

C=C[C@H](C)N/C=C\SC: 0
C=C[C@H](C)N/C=C/SC: 9

C13H17ClF3N3O2 (±1.3 kJ/mol)

ON[C@H]1C[C@@H]2C[C@H](Cl)N[C@]2(C(F)(F)F)N1C#C[C@@H]1CCCO1: 0
ON[C@H]1C[C@H]2C[C@H](Cl)N[C@@]2(C(F)(F)F)N1C#C[C@H]1CCCO1: 14
ON[C@H]1C[C@H]2C[C@H](Cl)N[C@@]2(C(F)(F)F)N1C#C[C@@H]1CCCO1: 19
ON[C@H]1C[C@H]2C[C@H](Cl)N[C@]2(C(F)(F)F)N1C#C[C@H]1CCCO1: 95